Calculated positions (bohr) and forces (hartree/bohr, ±0.00018), a distorted molecule. Atoms in the order of the SMILES, hydrogens last

## C[S@@](=O)C(=O)C(=O)C(=O)O

Energy above the relaxed shape: 0.0975 hartree

atom  x (bohr)  y (bohr)  z (bohr)  Fx (hartree/bohr)  Fy (hartree/bohr)  Fz (hartree/bohr)
C1    -1.284    -4.114    -0.070    0.0050             0.0950             0.1441
S2    1.468     -2.663    -1.004    0.0429             -0.0679            0.0393
O3    1.216     -1.090    -3.139    -0.0175            0.0504             -0.0771
C4    1.590     -0.432    1.419     0.0179             0.0125             -0.0359
O5    2.148     -0.795    3.512     0.0071             -0.0089            0.0689
C6    1.535     2.150     0.244     0.0390             0.0934             -0.0090
O7    3.414     3.624     -0.194    -0.0757            -0.0675            0.0189
C8    -1.372    3.117     -0.031    0.2974             0.1932             -0.0981
O9    -2.923    1.877     0.356     -0.2396            -0.1570            0.0583
O10   -1.213    5.451     -1.338    -0.0298            -0.0174            0.0183
H11   -1.813    -5.355    -1.222    -0.0420            -0.1062            -0.0977
H12   -0.937    -4.951    1.909     0.0006             0.0084             -0.0315
H13   -2.751    -2.672    0.276     0.0025             -0.0072            -0.0082
H14   0.491     6.164     -1.487    -0.0079            -0.0207            0.0099